Calculated bond strengths (gas phase, 298.15 K, ±0.02 eV)

CC(F)OC(F)(F)F

bond: radicals formed | bond dissociation enthalpy (eV)
- C-F: CC(F)O[C](F)F + fluorine atom, [F] | 5.539
- C-F: C[CH]OC(F)(F)F + fluorine atom, [F] | 5.097
- C-H: [CH2]C(F)OC(F)(F)F + hydrogen atom, [H] | 4.558
- C-O: C[CH]F + [O]C(F)(F)F | 4.524
- C-H: C[C](F)OC(F)(F)F + hydrogen atom, [H] | 4.391
- C-O: CC([O])F + F[C](F)F | 4.376
- C-C: methyl radical, [CH3] + F[CH]OC(F)(F)F | 4.230

COc1cccc(Cl)n1

- C-H: COc1cc[c]c(Cl)n1 + hydrogen atom, [H] | 5.029
- C-H: COc1[c]ccc(Cl)n1 + hydrogen atom, [H] | 5.017
- C-H: COc1c[c]cc(Cl)n1 + hydrogen atom, [H] | 4.891
- C-O: methoxy radical, C[O] + Clc1ccc[c]n1 | 4.577
- C-H: [CH2]Oc1cccc(Cl)n1 + hydrogen atom, [H] | 4.282
- C-Cl: COc1ccc[c]n1 + chlorine atom, [Cl] | 4.058
- C-O: methyl radical, [CH3] + [O]c1cccc(Cl)n1 | 3.181